# Electron affinities of radicals (computed, isolated molecules, 298.15 K, ±0.02 eV)

radical: anion; electron affinity (eV)
CC(=O)N1COCC2C[N]CCCC21: CC(=O)N1COCC2C[N-]CCCC21; 1.338
[NH]CC1CC(CO)C(=O)O1: [NH-]CC1CC(CO)C(=O)O1; 1.499
[CH2]C(=O)N1COCC2CNCCCC21: [CH2-]C(=O)N1COCC2CNCCCC21; 1.798
NCC1C[C](CO)C(=O)O1: NCC1C[C-](CO)C(=O)O1; 2.039
NCC1CC(C[O])C(=O)O1: NCC1CC(C[O-])C(=O)O1; 2.489
C#CC[CH]C(=O)C=CC=O: C#CC[CH-]C(=O)C=CC=O; 2.706
O=C([CH]Br)c1cccc([N+](=O)[O-])c1: O=C([CH-]Br)c1cccc([N+](=O)[O-])c1; 2.753
[C]#CCCC(=O)C=CC=O: [C-]#CCCC(=O)C=CC=O; 3.482